# Bonds broken and formed (calculated, gas phase, 298.15 K, bond dissociation enthalpies in kJ/mol, ±2 kJ/mol)

OCC1CCN(CO)CC1 + chlorine, ClCl -> hydrogen chloride, Cl + OCC1CCN(CO)C(Cl)C1: ΔH -151.2 kJ/mol
  broken: H-C in OCC1CCN(CO)CC1 383.3, Cl-Cl in chlorine, ClCl 242.0
  formed: H-Cl in hydrogen chloride, Cl 431.1, C-Cl in OCC1CCN(CO)C(Cl)C1 345.4